A relaxed molecule: computed positions (Å); atoms in no particular order

26
C11H12O3
H -1.606 -3.770 -1.738
O 0.427 -0.037 -0.347
C -0.884 -2.963 1.465
C -0.647 3.050 -0.157
H 0.092 -1.165 2.107
H 1.839 2.629 1.001
C -0.152 -1.236 -0.035
C 0.942 0.741 0.727
O 2.779 1.702 -0.527
H -1.835 -4.663 0.566
C -0.632 -1.976 -1.116
O 0.533 2.130 -2.034
H -0.522 -1.577 -2.114
C -0.275 -1.725 1.261
H 0.132 1.012 1.408
H 1.145 3.732 -1.000
H 2.530 1.472 -1.429
C -1.365 -3.705 0.398
C 0.654 2.785 -0.782
H 1.704 0.175 1.266
C 1.582 1.991 0.154
H 0.139 1.270 -1.851
H -2.656 3.427 0.822
C -1.712 3.243 0.372
H -0.977 -3.341 2.473
C -1.236 -3.202 -0.896

SMILES: C#C[C@H](O)[C@H](O)COc1ccccc1